Bond lengths and angles of C(#C[C@H]1S[C@@H]2CCOC[C@H]2CC[C@H]2CCCCN[C@@H]21)c1nnsn1 (calculated, isolated molecules, atoms numbered as in the SMILES, hydrogens last)

{"bond": "C1#C2", "length_angstrom": 1.208}
{"bond": "C2-C3", "length_angstrom": 1.457}
{"bond": "C3-S4", "length_angstrom": 1.834}
{"bond": "S4-C5", "length_angstrom": 1.821}
{"bond": "C5-C6", "length_angstrom": 1.527}
{"bond": "C6-C7", "length_angstrom": 1.519}
{"bond": "C7-O8", "length_angstrom": 1.415}
{"bond": "O8-C9", "length_angstrom": 1.411}
{"bond": "C9-C10", "length_angstrom": 1.531}
{"bond": "C10-C11", "length_angstrom": 1.527}
{"bond": "C11-C12", "length_angstrom": 1.533}
{"bond": "C12-C13", "length_angstrom": 1.545}
{"bond": "C13-C14", "length_angstrom": 1.538}
{"bond": "C14-C15", "length_angstrom": 1.530}
{"bond": "C15-C16", "length_angstrom": 1.523}
{"bond": "C16-C17", "length_angstrom": 1.521}
{"bond": "C17-N18", "length_angstrom": 1.462}
{"bond": "N18-C19", "length_angstrom": 1.449}
{"bond": "C1-C20", "length_angstrom": 1.420}
{"bond": "C20:N21", "length_angstrom": 1.379}
{"bond": "N21:N22", "length_angstrom": 1.289}
{"bond": "N22:S23", "length_angstrom": 1.659}
{"bond": "S23:N24", "length_angstrom": 1.613}
{"bond": "C19-C3", "length_angstrom": 1.568}
{"bond": "N24:C20", "length_angstrom": 1.324}
{"bond": "C10-C5", "length_angstrom": 1.529}
{"bond": "C19-C13", "length_angstrom": 1.541}

{"angle": "C2-C1-C20", "value_degrees": 178.9}
{"angle": "C1-C2-C3", "value_degrees": 178.2}
{"angle": "C2-C3-S4", "value_degrees": 106.6}
{"angle": "C2-C3-C19", "value_degrees": 110.9}
{"angle": "S4-C3-C19", "value_degrees": 113.7}
{"angle": "C3-S4-C5", "value_degrees": 103.6}
{"angle": "S4-C5-C6", "value_degrees": 110.9}
{"angle": "S4-C5-C10", "value_degrees": 116.8}
{"angle": "C6-C5-C10", "value_degrees": 109.9}
{"angle": "C5-C6-C7", "value_degrees": 110.6}
{"angle": "C6-C7-O8", "value_degrees": 111.3}
{"angle": "C7-O8-C9", "value_degrees": 110.8}
{"angle": "O8-C9-C10", "value_degrees": 112.9}
{"angle": "C9-C10-C11", "value_degrees": 108.6}